Heats of reaction, computed (isolated molecules, 298.15 K, ±0.5 to 1.1 kcal/mol)

reaction,type,heat of reaction (kcal/mol)
C#CCC#CCOC(C)=O + [H][H] (hydrogen) -> C=CCC#CCOC(C)=O,hydrogenation of the C#C bond to C=C,-43.2
C#CCC#CCS + ClCl (chlorine) -> C#CC(Cl)C#CCS + Cl (hydrogen chloride),chlorination of a saturated carbon,-23.1
C(#CCCc1ccccc1)CCc1ccccc1 + O[N+](=O)[O-] (nitric acid) -> O=[N+]([O-])c1ccccc1CCC#CCCc1ccccc1 + O (water),nitration of the aromatic ring with nitric acid,-28.8
C=CCC#CCC + Br (hydrogen bromide) -> CCC#CCCCBr,addition of hydrogen bromide to the C=C bond,-18.0
C=CCC#CCC(=O)OC + Cl (hydrogen chloride) -> COC(=O)CC#CCC(C)Cl,addition of hydrogen chloride to the C=C bond,-18.2
C=CCC#CCC(C)=O + CO (methanol) -> C=CCC#CCC(C)(O)OC,addition of methanol to the carbonyl group,-10.3
C=CCC#CCC(C)C + [H][H] (hydrogen) -> CCCC#CCC(C)C,hydrogenation of the C=C bond,-30.6
C=CCC#CCCC + ClCl (chlorine) -> C=CCC#CCCCCl + Cl (hydrogen chloride),chlorination of a saturated carbon,-29.6